**Geometry (computed, gas phase, Å, at the energy minimum)**

43
C14H26ClNO
H 1.6922 2.4491 3.3595
H -0.8702 0.5978 -3.7498
H -0.9476 3.1408 -0.8103
H 0.7528 -0.0349 -1.8088
H -2.1538 -2.4817 -1.1132
H 2.0109 0.8191 2.7379
H -1.5038 -2.8446 -2.7088
N 0.6211 1.3842 0.4992
H -2.2070 -0.2789 -1.7944
H -0.1103 -0.9859 -3.8951
C -1.2656 -0.7495 -2.0861
C 1.8812 1.9608 0.0438
C -0.1261 -0.2173 -1.1791
H 0.7787 -1.7647 2.2726
C -1.0109 -0.4662 -3.5613
H 1.2629 -1.2997 0.1215
H 2.6055 3.4801 1.4064
H 1.7190 2.8178 -0.6138
H 2.4503 1.2134 -0.5127
H -0.0798 -3.1783 1.6484
C -0.7763 2.2271 -1.3761
H -1.8429 -0.8121 -4.1748
H 0.0352 2.3996 -2.0846
C -1.3365 -2.2670 -1.7998
H -1.6748 2.0033 -1.9492
Cl -0.4689 3.4903 1.9719
H -1.3317 0.8781 0.1885
C 1.7043 1.8315 2.4673
H -0.8946 -2.6077 3.9235
C -0.4563 1.0723 -0.4314
C 2.5839 2.3950 1.3441
C 0.2347 -1.3761 -0.2468
C 0.3515 1.7387 1.7997
H 3.6069 2.0314 1.3987
C -1.2140 -2.0208 3.0635
O -0.6559 -1.3531 0.8601
H -1.3278 -0.9838 3.3753
H -0.4068 1.1219 2.2655
H -0.0303 -3.5330 -0.5564
H 0.7964 -2.6758 -1.8555
C -0.0086 -2.6016 -1.1204
C -0.2031 -2.1322 1.9482
H -2.1840 -2.3872 2.7329

Structure: CCO[C@H]1CC[C@H](C)[C@H]1[C@H](C)N1CCC[C@H]1Cl

43
C14H26ClNO
H 2.4838 -1.6679 2.9214
H -0.7657 -0.2787 1.8546
C -1.4940 1.0316 -0.8101
H 3.2360 -0.3179 -0.6908
H 0.9029 -2.6404 1.3129
H 2.6995 0.9006 0.4723
C -0.2376 0.7035 0.0024
C -2.0837 1.4070 1.4719
C -2.8317 -0.3060 -3.3095
H -4.0153 -0.8598 -1.6032
H -3.8202 0.8788 -1.8003
H -3.2439 2.2190 -0.2155
H -2.1963 2.1360 2.2743
C 0.8505 -0.5831 -1.8842
H 0.4642 1.5284 -0.1699
H -1.6807 2.9896 0.0376
C -2.2128 2.0363 0.0845
H 4.6561 -1.2048 0.8908
H 0.4005 2.5346 2.0286
H -2.8584 0.6525 1.5979
C 3.7574 -0.8202 1.3658
H 4.0611 -0.1083 2.1296
H -3.6799 -0.2785 -3.9937
H -2.3473 -1.2769 -3.3980
C 1.7992 -2.1354 0.9739
H 1.4584 0.2933 -2.1163
H -1.2541 1.4354 -1.7982
H -0.2654 -1.4093 -0.2568
C 0.2947 1.5021 2.3699
H -2.1259 0.4621 -3.6230
H 1.2792 1.0355 2.3547
C -3.3064 -0.0831 -1.8863
C 0.4471 -0.5983 -0.4128
H -0.0408 -0.5509 -2.5075
H 1.4169 -1.4768 -2.1366
C 2.8361 -0.1699 0.3158
H 3.4904 -2.8811 2.1174
H -0.0532 1.5279 3.4030
C -0.6865 0.7453 1.4845
N 1.5659 -0.8650 0.4861
O -2.2502 -0.1652 -0.9431
C 2.9255 -1.9666 1.9700
Cl 2.4248 -3.3753 -0.3641

Structure: CCO[C@H]1CC[C@H](C)[C@H]1[C@@H](C)N1CCC[C@@H]1Cl

27
C9H16O2
C 1.9353 1.5907 -0.1330
O -2.7639 -3.2330 -1.2648
H 0.1840 -1.8431 0.5728
C -1.0433 1.1275 -0.3309
H 1.4931 1.8845 -1.0906
H -0.0566 1.8283 1.4538
C -0.1153 0.9070 0.8609
H 3.9507 1.8881 -0.8070
H -2.7334 -1.0814 0.0641
H 1.9149 2.4682 0.5245
H 0.0624 -0.3866 2.5551
C 3.3507 1.1086 -0.3393
O 1.1967 0.5399 0.4576
H -1.1986 -2.3040 1.5610
C -1.2044 -0.1483 -1.1491
H -0.2357 -0.4278 -1.5725
H -1.8872 0.0230 -1.9824
C -0.6305 -0.2289 1.7288
C -0.7965 -1.5142 0.9251
H 3.3602 0.2310 -0.9831
H -2.0157 1.4473 0.0533
C -1.7192 -1.2993 -0.2796
C -1.7757 -2.5615 -1.0908
H -1.5926 0.0678 2.1538
H 3.8040 0.8418 0.6130
H -0.6750 1.9384 -0.9597
H -0.8084 -2.8639 -1.5410

Structure: CCO[C@@H]1CC[C@H](C=O)CC1

41
C13H24O4
H -1.9080 1.7095 -0.4507
H 0.0135 -1.6943 3.6735
H 1.6300 0.3616 -0.0705
C 0.2528 -0.6759 3.9961
H 1.6279 -1.3092 5.5282
C 1.2003 0.8211 0.8256
C -1.7461 -0.1140 -2.5059
H -2.3687 -0.6947 0.0620
H -1.9920 -1.0687 -2.0305
H 3.1150 0.9313 1.8403
O -0.2424 -1.2622 -3.9331
H 0.4529 2.5402 -0.2338
H 1.8261 0.3739 5.0171
H 1.0901 -2.2349 -5.0908
H 0.2153 -0.1016 -1.6704
C -1.2805 -0.4268 -3.9109
C 0.6733 -0.3291 1.6796
H 1.5046 -1.0101 1.8998
H -1.9998 0.2777 1.4681
H 1.9064 2.0699 2.4359
H -0.5244 -0.3633 4.6929
H -0.0105 -1.5769 0.0765
H 2.4013 -0.9386 3.9867
C -1.0790 1.0129 -0.3163
C -1.5688 -0.1436 0.5584
H 2.7127 2.3645 0.8911
O 0.1808 0.2173 2.8991
C -0.4375 -1.0866 0.9564
H -0.5294 -2.0673 -5.8261
H -3.0640 0.8489 -3.5086
H 0.5531 -0.6661 -5.7562
O -1.7984 0.0396 -4.8973
C 0.0568 1.7456 0.4045
H -0.8193 -1.8813 1.6003
C 2.3001 1.5921 1.5403
C 0.2455 -1.5743 -5.2456
H -0.3202 1.4617 -2.2729
C 1.6101 -0.6353 4.6714
C -0.6381 0.5758 -1.7152
H -0.3412 2.2247 1.3023
O -2.9002 0.6868 -2.5713

Structure: CCO[C@H]1CC[C@H](C[C@@H](O)C(=O)OC)C[C@H]1C

41
C13H24O4
H 0.8513 -1.2642 0.0484
H 5.3930 2.9034 1.6845
O -3.1604 -1.6270 -0.7415
C 0.3414 0.7599 -0.4561
H -2.8558 -0.0346 2.1267
C -3.9228 -3.2944 0.8565
C -0.8319 -1.2977 -1.3005
H -2.4235 -3.5602 -0.6766
C -3.3588 -3.0125 -0.5231
H -3.2429 -2.9582 1.6384
H 0.0546 1.3136 -1.3549
O 4.5359 1.3668 0.5827
H 1.9892 0.7846 0.9331
H 3.0328 0.4103 -1.2681
H -0.7143 -2.3524 -1.5559
H -4.8724 -2.7781 0.9847
H -4.0592 -3.3413 -1.2897
H -0.9039 1.9689 0.8263
C -0.7670 0.9125 0.5811
H 6.4383 2.1885 0.4449
C 3.9732 2.0889 -0.3848
H 2.8695 2.9421 -2.1315
H -1.1639 -0.7826 -2.2053
H 1.4456 2.3837 0.4196
C 0.4941 -0.7122 -0.8290
O 4.3760 3.1668 -0.7514
C -3.1597 0.4888 1.2171
H 1.2442 -0.8381 -1.6113
H -4.0873 -4.3642 0.9876
H -2.4331 0.8488 -0.7686
C 1.6370 1.3633 0.0751
C -2.1038 0.3239 0.1347
O 2.3363 2.1379 -2.1096
H 6.0433 1.2560 1.9166
H -1.6375 -1.6942 0.6553
C -1.9209 -1.1369 -0.2501
C 2.7488 1.4225 -0.9709
H -0.4559 0.4161 1.5093
H -3.2947 1.5412 1.4675
H -4.1158 0.0832 0.8945
C 5.6810 1.9775 1.1943

Structure: CCO[C@H]1CC[C@H](C[C@@H](O)C(=O)OC)C[C@@H]1C

28
C9H18O
C -1.8352 -1.6282 -0.9701
C 3.5783 0.3635 1.7935
H 1.6503 -0.3939 2.3749
H 0.5842 2.0754 -0.9990
H -0.1083 1.6834 1.7422
C -0.6576 -0.2228 0.8120
H -0.1509 -1.0126 1.3657
H -1.0559 -2.1518 -2.9212
H -2.6983 -2.7229 -2.6347
H 4.0617 0.0883 2.7300
O 1.5155 0.9005 0.7640
H -2.7982 -1.3512 -0.5300
C 2.0928 0.5353 2.0005
H 1.8910 1.3174 2.7424
C -1.2074 0.8510 -1.2257
H 4.0188 1.2901 1.4311
H -2.4045 -1.0209 -2.9728
H 3.7694 -0.4180 1.0607
H -1.0747 0.9383 -2.3027
H -2.2640 1.0348 -1.0089
H 0.1441 -0.8098 -1.0829
H -1.5179 -2.5458 -0.4686
H -0.8338 2.7680 -0.2258
H -1.6453 -0.0802 1.2625
C -2.0104 -1.8970 -2.4588
C 0.1093 1.1020 0.8403
C -0.8320 -0.5262 -0.6743
C -0.3209 1.8333 -0.4444

Structure: CCO[C@H]1CC[C@H](CC)C1